# Isomers, computed (isolated molecules, 298.15 K)

## C15H25NO2 (±1.2 kJ/mol)

isomer: enthalpy above the lowest of these (kJ/mol)
- O=C(N[C@@H]1CO[C@H]2CCCC[C@H]21)C1CCCCC1: 12.5
- O=C(N[C@@H]1CO[C@@H]2CCCC[C@H]12)C1CCCCC1: 4.0
- O=C(N[C@@H]1CO[C@@H]2CCCC[C@@H]12)C1CCCCC1: 1.2
- O=C(N[C@@H]1CO[C@H]2CCCC[C@@H]21)C1CCCCC1: 0.0

## C16H20N2O3S (±4 kJ/mol)

- CN(c1ccc2c(NO)cccc2c1)S(=O)(=O)C1CCCC1: 144.8
- CC(C)(C)c1ccnc(COc2ccccc2S(N)(=O)=O)c1: 8.8
- Cc1c(CCCc2ccccn2)cc(CO)cc1S(N)(=O)=O: 0.0

## C11H10N2 (±1 kJ/mol)

- N#Cc1ccc(/C=C\C=C/N)cc1: 11.3
- N#Cc1ccc(/C=C\C=C\N)cc1: 8.7
- N#Cc1ccc(/C=C/C=C\N)cc1: 2.6
- N#Cc1ccc(/C=C/C=C/N)cc1: 0.0

## C5H3BrO2S (±1.7 kJ/mol)

- O=C(O)c1cscc1Br: 2.1
- O=C(O)c1ccc(Br)s1: 0.0